## Calculated heats of reaction (gas phase, 298.15 K, machine-learned potential, ±0.03 eV)

reaction,type,reaction enthalpy (eV)
NC(=O)c1cccc([N+](=O)[O-])n1 + nitric acid (O[N+](=O)[O-]) ⇌ NC(=O)c1cc([N+](=O)[O-])cc([N+](=O)[O-])n1 + water (O),nitration of the aromatic ring with nitric acid,-1.040
NC(=O)c1cccc([N+](=O)[O-])n1 + chlorine (ClCl) ⇌ NC(=O)c1ccc(Cl)c([N+](=O)[O-])n1 + hydrogen chloride (Cl),chlorination of the aromatic ring,-0.962
NC(=O)c1cccc([N+](=O)[O-])n1 + water (O) ⇌ ammonia (N) + O=C(O)c1cccc([N+](=O)[O-])n1,hydrolysis of the C(=O)-N bond,0.226
CCc1csc(S(C)(=O)=O)n1 + methane (C) ⇌ ethane (CC) + Cc1csc(S(C)(=O)=O)n1,exchange of groups with methane,0.118
CCc1csc(S(C)(=O)=O)n1 + chlorine (ClCl) ⇌ CCc1csc(S(=O)(=O)CCl)n1 + hydrogen chloride (Cl),chlorination of a saturated carbon,-0.992
CCc1csc(S(C)(=O)=O)n1 + nitric acid (O[N+](=O)[O-]) ⇌ CCc1nc(S(C)(=O)=O)sc1[N+](=O)[O-] + water (O),nitration of the aromatic ring with nitric acid,-0.974
CCc1csc(S(C)(=O)=O)n1 + chlorine (ClCl) ⇌ CC(Cl)c1csc(S(C)(=O)=O)n1 + hydrogen chloride (Cl),chlorination of a saturated carbon,-1.264
CC(=O)c1nc(C(N)=O)cc(C(N)=O)n1 + hydrogen cyanide (C#N) ⇌ CC(O)(C#N)c1nc(C(N)=O)cc(C(N)=O)n1,addition of hydrogen cyanide to the carbonyl group,-0.502
CC(=O)c1nc(C(N)=O)cc(C(N)=O)n1 + hydroxylamine (NO) ⇌ CC(=NO)c1nc(C(N)=O)cc(C(N)=O)n1 + water (O),oxime formation,-0.549
CC(=O)c1nc(C(N)=O)cc(C(N)=O)n1 + chlorine (ClCl) ⇌ CC(=O)c1nc(C(N)=O)c(Cl)c(C(N)=O)n1 + hydrogen chloride (Cl),chlorination of the aromatic ring,-0.673
CC(=O)c1nc(C(N)=O)cc(C(N)=O)n1 + chlorine (ClCl) ⇌ NC(=O)c1cc(C(N)=O)nc(C(=O)CCl)n1 + hydrogen chloride (Cl),chlorination of a saturated carbon,-1.032
CC(=O)NC1CCCC(C(C)=O)O1 + chlorine (ClCl) ⇌ CC(=O)NC1CCCC(Cl)(C(C)=O)O1 + hydrogen chloride (Cl),chlorination of a saturated carbon,-1.422
CC(=O)NC1CCCC(C(C)=O)O1 + chlorine (ClCl) ⇌ CC(=O)NC1CCC(Cl)C(C(C)=O)O1 + hydrogen chloride (Cl),chlorination of a saturated carbon,-1.311
CC(=O)NC1CCCC(C(C)=O)O1 + hydrogen ([H][H]) ⇌ CC(=O)NC1CCCC(C(C)O)O1,hydrogenation of the C=O bond,-0.662
CC(=O)NC1CCCC(C(C)=O)O1 + water (O) ⇌ CC(=O)C1CCCC(N)O1 + acetic acid (CC(=O)O),hydrolysis of the C(=O)-N bond,0.105
C#CCOC(=O)NCC=O + methane (C) ⇌ acetylene (C#C) + CCOC(=O)NCC=O,exchange of groups with methane,0.095
C#CCOC(=O)NCC=O + hydroxylamine (NO) ⇌ C#CCOC(=O)NCC=NO + water (O),oxime formation,-0.532
C#CCOC(=O)NCC=O + methanol (CO) ⇌ C#CCOC(=O)NCC(O)OC,addition of methanol to the carbonyl group,-0.586
C#CCOC(=O)NCC=O + water (O) ⇌ C#CCOC(=O)NCC(O)O,hydration of the carbonyl group,-0.376
NCN1CCOC(Cc2ccccc2)C1 + methane (C) ⇌ CC1CN(CN)CCO1 + toluene (Cc1ccccc1),exchange of groups with methane,-0.016
NCN1CCOC(Cc2ccccc2)C1 + chlorine (ClCl) ⇌ NC(Cl)N1CCOC(Cc2ccccc2)C1 + hydrogen chloride (Cl),chlorination of a saturated carbon,-1.725
NCN1CCOC(Cc2ccccc2)C1 + chlorine (ClCl) ⇌ NCN1CCOC(Cc2ccccc2Cl)C1 + hydrogen chloride (Cl),chlorination of the aromatic ring,-1.355
NCN1CCOC(Cc2ccccc2)C1 + chlorine (ClCl) ⇌ NCN1CCOC(Cl)(Cc2ccccc2)C1 + hydrogen chloride (Cl),chlorination of a saturated carbon,-1.592
C=CCNC(C(=O)O)c1ccncc1 + chlorine (ClCl) ⇌ C=CCNC(C(=O)O)c1ccncc1Cl + hydrogen chloride (Cl),chlorination of the aromatic ring,-1.244
C=CCNC(C(=O)O)c1ccncc1 + methane (C) ⇌ ethylene (C=C) + CCNC(C(=O)O)c1ccncc1,exchange of groups with methane,0.210
C=CCNC(C(=O)O)c1ccncc1 ⇌ C=CCNCc1ccncc1 + carbon dioxide (O=C=O),loss of carbon dioxide,-0.281
C=CCNC(C(=O)O)c1ccncc1 + methanol (CO) ⇌ C=CCNC(C(=O)OC)c1ccncc1 + water (O),esterification with methanol,-0.191
O=C1CC([N+](=O)[O-])CN1c1ccccc1 + nitric acid (O[N+](=O)[O-]) ⇌ O=C1CC([N+](=O)[O-])CN1c1ccc([N+](=O)[O-])cc1 + water (O),nitration of the aromatic ring with nitric acid,-1.320
O=C1CC([N+](=O)[O-])CN1c1ccccc1 + 3 hydrogen ([H][H]) ⇌ NC1CC(=O)N(c2ccccc2)C1 + 2 water (O),reduction of the nitro group with hydrogen,-4.589
O=C1CC([N+](=O)[O-])CN1c1ccccc1 + chlorine (ClCl) ⇌ O=C1CC([N+](=O)[O-])CN1c1ccccc1Cl + hydrogen chloride (Cl),chlorination of the aromatic ring,-1.157
O=C1CC([N+](=O)[O-])CN1c1ccccc1 + chlorine (ClCl) ⇌ O=C1C(Cl)C([N+](=O)[O-])CN1c1ccccc1 + hydrogen chloride (Cl),chlorination of a saturated carbon,-1.065
CSCC(=O)OCS(C)(=O)=O + methane (C) ⇌ CC(=O)OCS(C)(=O)=O + dimethyl sulfide (CSC),exchange of groups with methane,0.143
CSCC(=O)OCS(C)(=O)=O + chlorine (ClCl) ⇌ CSCC(=O)OC(Cl)S(C)(=O)=O + hydrogen chloride (Cl),chlorination of a saturated carbon,-1.052
CSCC(=O)OCS(C)(=O)=O + chlorine (ClCl) ⇌ CSC(Cl)C(=O)OCS(C)(=O)=O + hydrogen chloride (Cl),chlorination of a saturated carbon,-1.075
CSCC(=O)OCS(C)(=O)=O + methane (C) ⇌ CCSC + CS(=O)(=O)COC=O,exchange of groups with methane,0.487
CSc1ccccc1OC(C)=O + chlorine (ClCl) ⇌ CC(=O)Oc1ccccc1SCCl + hydrogen chloride (Cl),chlorination of a saturated carbon,-1.192
CSc1ccccc1OC(C)=O + water (O) ⇌ acetic acid (CC(=O)O) + CSc1ccccc1O,hydrolysis of the C(=O)-O bond,-0.199
CSc1ccccc1OC(C)=O + chlorine (ClCl) ⇌ CSc1ccccc1OC(=O)CCl + hydrogen chloride (Cl),chlorination of a saturated carbon,-1.002
CSc1ccccc1OC(C)=O + chlorine (ClCl) ⇌ CSc1ccc(Cl)cc1OC(C)=O + hydrogen chloride (Cl),chlorination of the aromatic ring,-1.250
C=CC1C(=O)NC1Cl + chlorine (ClCl) ⇌ C=CC1C(=O)NC1(Cl)Cl + hydrogen chloride (Cl),chlorination of a saturated carbon,-1.160
C=CC1C(=O)NC1Cl + hydrogen ([H][H]) ⇌ CCC1C(=O)NC1Cl,hydrogenation of the C=C bond,-1.350
C=CC1C(=O)NC1Cl + hydrogen bromide (Br) ⇌ CC(Br)C1C(=O)NC1Cl,addition of hydrogen bromide to the C=C bond,-0.867
C=CC1C(=O)NC1Cl + methane (C) ⇌ ethylene (C=C) + CC1C(=O)NC1Cl,exchange of groups with methane,0.174
NC(=O)c1nc(F)c(CCO)c(C=O)n1 + hydrogen peroxide (OO) ⇌ NC(=O)c1nc(F)c(CCO)c(C(=O)O)n1 + water (O),oxidation of the C(=O)-H group with hydrogen peroxide,-3.685
NC(=O)c1nc(F)c(CCO)c(C=O)n1 + methanol (CO) ⇌ COC(O)c1nc(C(N)=O)nc(F)c1CCO,addition of methanol to the carbonyl group,-0.665
NC(=O)c1nc(F)c(CCO)c(C=O)n1 + water (O) ⇌ ammonia (N) + O=Cc1nc(C(=O)O)nc(F)c1CCO,hydrolysis of the C(=O)-N bond,0.248
NC(=O)c1nc(F)c(CCO)c(C=O)n1 + hydrogen ([H][H]) ⇌ NC(=O)c1nc(F)c(CCO)c(CO)n1,hydrogenation of the C=O bond,-0.892